Conformers, computed (isolated molecules, atoms numbered as in the SMILES, hydrogens last, ±0.4 kJ/mol)

N#Cc1ccc(CC(=O)/N=C/C(F)F)cc1:

| conformer | shape | energy above the lowest (kJ/mol) |
| --- | --- | --- |
| 1 | C5-C6-C7-C8 -65°; C6-C7-C8-O9 16°; C7-C8-N10-C11 130°; N10-C11-C12-F13 116° | 0.0 |
| 2 | C5-C6-C7-C8 -109°; C6-C7-C8-O9 -95°; C7-C8-N10-C11 133°; N10-C11-C12-F13 -128° | 0.2 |
| 3 | C5-C6-C7-C8 -100°; C6-C7-C8-O9 -96°; C7-C8-N10-C11 133°; N10-C11-C12-F13 115° | 0.2 |

N#Cc1ccc(CC(=O)/N=C\C(F)F)cc1:

| conformer | shape | energy above the lowest (kJ/mol) |
| --- | --- | --- |
| 1 | C5-C6-C7-C8 97°; C6-C7-C8-O9 20°; C7-C8-N10-C11 113°; N10-C11-C12-F13 -46° | 0.0 |
| 2 | C5-C6-C7-C8 -67°; C6-C7-C8-O9 -7°; C7-C8-N10-C11 -114°; N10-C11-C12-F13 44° | 0.6 |
| 3 | C5-C6-C7-C8 -88°; C6-C7-C8-O9 -148°; C7-C8-N10-C11 -122°; N10-C11-C12-F13 162° | 0.7 |
| 4 | C5-C6-C7-C8 -89°; C6-C7-C8-O9 -140°; C7-C8-N10-C11 -124°; N10-C11-C12-F13 46° | 0.8 |

Oc1cccc(/C=C/c2ncnc3c2ccc2[nH]ncc23)c1:

| conformer | shape | energy above the lowest (kJ/mol) |
| --- | --- | --- |
| 1 | H23-O1-C2-C3 0°; C5-C6-C7-C8 -175°; C7-C8-C9-N10 0° | 0.0 |
| 2 | H23-O1-C2-C3 -180°; C5-C6-C7-C8 -173°; C7-C8-C9-N10 0° | 0.9 |
| 3 | H23-O1-C2-C3 0°; C5-C6-C7-C8 11°; C7-C8-C9-N10 2° | 1.0 |
| 4 | H23-O1-C2-C3 -1°; C5-C6-C7-C8 -10°; C7-C8-C9-N10 -141° | 9.7 |

Nc1ccc(CO/C=C/c2ccc(Cl)cc2)cc1:

| conformer | shape | energy above the lowest (kJ/mol) |
| --- | --- | --- |
| 1 | H19-N1-C2-C3 -156°; C4-C5-C6-O7 145°; C5-C6-O7-C8 -73°; C6-O7-C8-C9 3°; C8-C9-C10-C11 -156° | 0.0 |
| 2 | H19-N1-C2-C3 -157°; C4-C5-C6-O7 -147°; C5-C6-O7-C8 72°; C6-O7-C8-C9 -3°; C8-C9-C10-C11 -26° | 0.2 |
| 3 | H19-N1-C2-C3 27°; C4-C5-C6-O7 -40°; C5-C6-O7-C8 -70°; C6-O7-C8-C9 -2°; C8-C9-C10-C11 159° | 1.2 |
| 4 | H19-N1-C2-C3 27°; C4-C5-C6-O7 142°; C5-C6-O7-C8 -73°; C6-O7-C8-C9 2°; C8-C9-C10-C11 -15° | 1.4 |
| 5 | H19-N1-C2-C3 28°; C4-C5-C6-O7 124°; C5-C6-O7-C8 177°; C6-O7-C8-C9 3°; C8-C9-C10-C11 -155° | 1.5 |

Nc1ccc(CO/C=C\c2ccc(Cl)cc2)cc1:

| conformer | shape | energy above the lowest (kJ/mol) |
| --- | --- | --- |
| 1 | H19-N1-C2-C3 -156°; C4-C5-C6-O7 119°; C5-C6-O7-C8 -66°; C6-O7-C8-C9 -180°; C8-C9-C10-C11 0° | 0.0 |
| 2 | H19-N1-C2-C3 28°; C4-C5-C6-O7 140°; C5-C6-O7-C8 -66°; C6-O7-C8-C9 175°; C8-C9-C10-C11 1° | 0.1 |
| 3 | H19-N1-C2-C3 -157°; C4-C5-C6-O7 -145°; C5-C6-O7-C8 69°; C6-O7-C8-C9 -168°; C8-C9-C10-C11 178° | 0.2 |
| 4 | H19-N1-C2-C3 26°; C4-C5-C6-O7 -38°; C5-C6-O7-C8 -68°; C6-O7-C8-C9 157°; C8-C9-C10-C11 -171° | 0.3 |
| 5 | H19-N1-C2-C3 26°; C4-C5-C6-O7 92°; C5-C6-O7-C8 178°; C6-O7-C8-C9 179°; C8-C9-C10-C11 179° | 1.8 |

CC(=O)c1nnccc1OCn1cc(C[C@H](S)OC(F)F)nn1:

| conformer | shape | energy above the lowest (kJ/mol) |
| --- | --- | --- |
| 1 | C1-C2-C4-N5 -17°; C8-C9-O10-C11 -101°; C9-O10-C11-N12 -167°; O10-C11-N12-C13 75°; C13-C14-C15-C16 96° | 0.0 |
| 2 | C1-C2-C4-N5 -37°; C8-C9-O10-C11 -13°; C9-O10-C11-N12 -67°; O10-C11-N12-C13 -56°; C13-C14-C15-C16 -135° | 0.1 |
| 3 | C1-C2-C4-N5 -33°; C8-C9-O10-C11 -95°; C9-O10-C11-N12 51°; O10-C11-N12-C13 -100°; C13-C14-C15-C16 -132° | 3.4 |
| 4 | C1-C2-C4-N5 -20°; C8-C9-O10-C11 -99°; C9-O10-C11-N12 -167°; O10-C11-N12-C13 76°; C13-C14-C15-C16 -94° | 3.6 |
| 5 | C1-C2-C4-N5 30°; C8-C9-O10-C11 8°; C9-O10-C11-N12 69°; O10-C11-N12-C13 57°; C13-C14-C15-C16 117° | 4.8 |